Conformers, calculated (gas phase, atoms numbered as in the SMILES, hydrogens last, from a machine-learned potential, ±0.1 kcal/mol)

CS(=O)(=O)c1cc(NCc2nncs2)cnc1C(N)=O:

| conformer | shape | relative energy (kcal/mol) |
| --- | --- | --- |
| 1 | C1-S2-C5-C6 -111°; C6-C7-N8-C9 -17°; C7-N8-C9-C10 -164°; N8-C9-C10-N11 12°; N16-C17-C18-N19 -26° | 0.00 |
| 2 | C1-S2-C5-C6 -111°; C6-C7-N8-C9 -25°; C7-N8-C9-C10 -63°; N8-C9-C10-N11 -60°; N16-C17-C18-N19 -25° | 0.05 |
| 3 | C1-S2-C5-C6 111°; C6-C7-N8-C9 -18°; C7-N8-C9-C10 -62°; N8-C9-C10-N11 -36°; N16-C17-C18-N19 24° | 0.40 |
| 4 | C1-S2-C5-C6 111°; C6-C7-N8-C9 165°; C7-N8-C9-C10 78°; N8-C9-C10-N11 -146°; N16-C17-C18-N19 25° | 0.42 |

CCc1cccc(-c2ccco2)c1:

| conformer | shape | relative energy (kcal/mol) |
| --- | --- | --- |
| 1 | C1-C2-C3-C4 -90°; C6-C7-C8-C9 0° | 0.00 |
| 2 | C1-C2-C3-C4 -90°; C6-C7-C8-C9 180° | 0.04 |
| 3 | C1-C2-C3-C4 2°; C6-C7-C8-C9 0° | 0.84 |

O=C(O)CC#CCCl:

| conformer | shape | relative energy (kcal/mol) |
| --- | --- | --- |
| 1 | O1-C2-O3-H9 0°; O1-C2-C4-C5 -3° | 0.00 |
| 2 | O1-C2-O3-H9 0°; O1-C2-C4-C5 138° | 0.57 |
| 3 | O1-C2-O3-H9 -1°; O1-C2-C4-C5 127° | 0.60 |
| 4 | O1-C2-O3-H9 -179°; O1-C2-C4-C5 174° | 1.83 |

COC(=O)c1ccnc(C=O)c1:

| conformer | shape | relative energy (kcal/mol) |
| --- | --- | --- |
| 1 | C1-O2-C3-O4 0°; O2-C3-C5-C6 -180°; N8-C9-C10-O11 180° | 0.00 |
| 2 | C1-O2-C3-O4 0°; O2-C3-C5-C6 0°; N8-C9-C10-O11 -180° | 0.45 |

N#Cc1occ(C(=O)O)c1N:

| conformer | shape | relative energy (kcal/mol) |
| --- | --- | --- |
| 1 | C5-C6-C7-O8 -176°; C6-C7-O9-H13 -180°; C6-C10-N11-H14 -18°; hydrogen bond N11-H···O8 2.21 Å | 0.00 |
| 2 | C5-C6-C7-O8 3°; C6-C7-O9-H13 180°; C6-C10-N11-H14 -22° | 1.78 |
| 3 | C5-C6-C7-O8 -168°; C6-C7-O9-H13 6°; C6-C10-N11-H14 -164°; hydrogen bond N11-H···O8 2.15 Å | 6.40 |
| 4 | C5-C6-C7-O8 15°; C6-C7-O9-H13 3°; C6-C10-N11-H14 77° | 7.10 |

CC(C)COC(=O)c1cccc(CO)c1:

| conformer | shape | relative energy (kcal/mol) |
| --- | --- | --- |
| 1 | C1-C2-C4-O5 177°; C2-C4-O5-C6 -83°; C4-O5-C6-O7 -1°; O5-C6-C8-C9 0°; C11-C12-C13-O14 49° | 0.00 |
| 2 | C1-C2-C4-O5 -59°; C2-C4-O5-C6 -84°; C4-O5-C6-O7 -2°; O5-C6-C8-C9 -2°; C11-C12-C13-O14 -62° | 0.07 |
| 3 | C1-C2-C4-O5 175°; C2-C4-O5-C6 179°; C4-O5-C6-O7 0°; O5-C6-C8-C9 -1°; C11-C12-C13-O14 -61° | 0.11 |
| 4 | C1-C2-C4-O5 -62°; C2-C4-O5-C6 -173°; C4-O5-C6-O7 0°; O5-C6-C8-C9 -175°; C11-C12-C13-O14 135° | 0.50 |
| 5 | C1-C2-C4-O5 179°; C2-C4-O5-C6 -83°; C4-O5-C6-O7 -2°; O5-C6-C8-C9 -2°; C11-C12-C13-O14 -27° | 0.78 |